# Calculated conformers of C[Si](C)(C)NC(=O)[C@@H]1[C@@H](NCC2CCCCC2)[C@@H]1C(N)=O (gas phase, atoms numbered as in the SMILES, hydrogens last, ±0.004 eV)

| conformer | shape | ΔE (eV) |
| --- | --- | --- |
| 1 | C1-Si2-N5-C6 63°; Si2-N5-C6-O7 -4°; N5-C6-C8-C9 -147°; C8-C9-N10-C11 -102°; C9-N10-C11-C12 64°; C11 on C12 equatorial; hydrogen bond N20-H···O7 1.84 Å | 0.000 |
| 2 | C1-Si2-N5-C6 -63°; Si2-N5-C6-O7 5°; N5-C6-C8-C9 44°; C8-C9-N10-C11 -72°; C9-N10-C11-C12 -50°; C11 on C12 equatorial; hydrogen bond N5-H···O21 1.87 Å | 0.041 |
| 3 | C1-Si2-N5-C6 62°; Si2-N5-C6-O7 0°; N5-C6-C8-C9 -152°; C8-C9-N10-C11 -71°; C9-N10-C11-C12 -177°; C11 on C12 equatorial; hydrogen bond N20-H···O7 1.85 Å | 0.148 |
| 4 | C1-Si2-N5-C6 71°; Si2-N5-C6-O7 173°; N5-C6-C8-C9 -165°; C8-C9-N10-C11 49°; C9-N10-C11-C12 -176°; C11 on C12 equatorial; hydrogen bond N20-H···O7 1.89 Å | 0.288 |
| 5 | C1-Si2-N5-C6 60°; Si2-N5-C6-O7 2°; N5-C6-C8-C9 -163°; C8-C9-N10-C11 154°; C9-N10-C11-C12 -175°; hydrogen bond N20-H···O7 1.88 Å | 0.315 |